## Torsional energies, computed (isolated molecules, the rest relaxed at each angle, atoms numbered as in the SMILES, hydrogens last, from a machine-learned potential, ±0.1 kcal/mol)

### O=[N+]([O-])[C@@H]1C=N1

O1-N2-C4-C5 angle (degrees): relative energy (kcal/mol)
0: 0.4
15: 0.0
30: 0.2
45: 0.8
60: 1.9
75: 3.2
90: 4.5
105: 5.3
120: 5.3
135: 4.3
150: 2.8
165: 1.4
180: 0.4
195: 0.0
210: 0.1
225: 0.8
240: 1.8
255: 3.2
270: 4.5
285: 5.4
300: 5.3
315: 4.3
330: 2.9
345: 1.4

### COCN

C1-O2-C3-N4 angle (degrees): relative energy (kcal/mol)
0: 5.4
15: 4.7
30: 2.9
45: 1.1
60: 0.0
75: 0.1
90: 1.3
105: 2.8
120: 3.9
135: 3.9
150: 3.1
165: 2.3
180: 2.1
195: 2.3
210: 3.1
225: 3.9
240: 3.9
255: 2.8
270: 1.3
285: 0.1
300: 0.0
315: 1.1
330: 2.9
345: 4.7

### N#CC[C@@H]1CCC1=O

C2-C3-C4-C5 angle (degrees): relative energy (kcal/mol)
0: 2.0
15: 1.2
30: 0.4
45: 0.1
60: 0.7
75: 2.1
90: 3.9
105: 5.3
120: 5.8
135: 5.0
150: 3.5
165: 2.2
180: 1.7
195: 1.9
210: 2.4
225: 2.7
240: 2.3
255: 1.4
270: 0.5
285: 0.0
300: 0.1
315: 0.7
330: 1.6
345: 2.2

### CC/C=C/CCl

C1-C2-C3-C4 angle (degrees): relative energy (kcal/mol)
0: 0.1
15: 0.4
30: 1.1
45: 1.9
60: 2.0
75: 1.5
90: 0.8
105: 0.2
120: 0.0
135: 0.3
150: 0.9
165: 1.7
180: 2.0
195: 1.7
210: 0.9
225: 0.3
240: 0.0
255: 0.2
270: 0.8
285: 1.5
300: 2.0
315: 1.9
330: 1.1
345: 0.4

### O/N=C/c1ccc(Cl)cc1

N2-C3-C4-C5 angle (degrees): relative energy (kcal/mol)
0: 0.0
15: 0.2
30: 0.9
45: 2.0
60: 3.4
75: 4.6
90: 5.1
105: 4.6
120: 3.4
135: 2.0
150: 0.9
165: 0.2
180: 0.0
195: 0.2
210: 0.9
225: 2.0
240: 3.4
255: 4.6
270: 5.1
285: 4.6
300: 3.4
315: 2.0
330: 0.9
345: 0.2